Conformers of C=C[C@@H]1CC[C@H]([C@H](CO)Nc2nc(N)n[nH]2)N1, calculated (gas phase, atoms numbered as in the SMILES, hydrogens last, machine-learned potential, ±0.4 kJ/mol)

conformer,shape,relative energy (kJ/mol)
1,C1-C2-C3-C4 112°; C5-C6-C7-C8 59°; C6-C7-C8-O9 147°; C7-C8-O9-H30 55°; C6-C7-N10-C11 -170°; hydrogen bond O9-H···N12 1.88 Å; hydrogen bond N10-H···N17 2.18 Å,0.0
2,C1-C2-C3-C4 -12°; C5-C6-C7-C8 -62°; C6-C7-C8-O9 -72°; C7-C8-O9-H30 50°; C6-C7-N10-C11 -61°; hydrogen bond O9-H···N17 1.95 Å,5.0
3,C1-C2-C3-C4 110°; C5-C6-C7-C8 -168°; C6-C7-C8-O9 -36°; C7-C8-O9-H30 -60°; C6-C7-N10-C11 63°; hydrogen bond O9-H···N12 1.88 Å,7.0
4,C1-C2-C3-C4 128°; C5-C6-C7-C8 -163°; C6-C7-C8-O9 -37°; C7-C8-O9-H30 65°; C6-C7-N10-C11 54°; hydrogen bond O9-H···N17 2.12 Å; hydrogen bond N16-H···O9 1.92 Å,9.1
5,C1-C2-C3-C4 -122°; C5-C6-C7-C8 -51°; C6-C7-C8-O9 176°; C7-C8-O9-H30 71°; C6-C7-N10-C11 98°; hydrogen bond N16-H···N17 2.05 Å,9.5